## Enthalpies of isomers (calculated, isolated molecules, 298.15 K)

### C9H12O (±0.009 eV)

isomer: relative enthalpy (eV)
C#C[C@@H]1CC[C@@H](C(C)=O)C1: 0.000
C#C[C@@H]1CC[C@H](C(C)=O)C1: 0.010

### C4H7F2N5 (±0.02 eV)

C[C@@H](N)c1nnn(C(F)F)n1: 1.431
NCc1nc(NC(F)F)n[nH]1: 0.000

### C13H16NOP (±0.011 eV)

C#C[C@@H](C(C)C)[P@@](C)c1cc(O)n(C#C)c1: 0.002
C#C[C@@H](C(C)C)[P@](C)c1cc(O)n(C#C)c1: 0.000

### C10H19N (±0.02 eV)

CCN1CCC(C2CC2)CC1: 0.682
C=CN1CCC(C(C)C)CC1: 0.079
C=CC1CCN(C(C)C)CC1: 0.292
C=C[C@@H]1CCC[C@H](C(C)C)N1: 0.000
CC(C)N1CC[C@@H](C2CC2)C1: 0.685
CCC1CCN(C2CC2)CC1: 0.709
CC(C)[C@@H]1CCN(C2CC2)C1: 0.655
C=C[C@@H]1CCN(C(C)(C)C)C1: 0.394

### C15H14OS (±0.03 eV)

CSc1cccc(C(=O)Cc2ccccc2)c1: 0.000
O=C[C@@H](/C=C/c1cccs1)Cc1ccccc1: 0.910
Cc1ccc(/C=C/C(=O)Cc2cccs2)cc1: 0.550

### C4H11NO4S2 (±0.02 eV)

CCNS(=O)(=O)CS(C)(=O)=O: 0.082
CS(=O)(=O)CNCS(C)(=O)=O: 0.445
CCS(=O)(=O)NCS(C)(=O)=O: 0.000